## Computed deprotonation enthalpies (isolated molecules, 298.15 K, machine-learned potential, ±0.5 kcal/mol)

### O=CC(O)C(O)O

ion formed	atom	deprotonation enthalpy (kcal/mol)
O=CC(O)C([O-])O	O	344.1
O=CC([O-])C(O)O	O	347.2
O=C[C-](O)C(O)O	C	348.9

### O=CC(O)C(O)OC(F)(F)F

ion formed	atom	deprotonation enthalpy (kcal/mol)
O=C[C-](O)C(O)OC(F)(F)F	C	342.3

### O=CC(O)C(O)S

ion formed	atom	deprotonation enthalpy (kcal/mol)
O=CC(O)C(O)[S-]	S	333.1
O=CC(O)C([O-])S	O	342.0
O=C[C-](O)C(O)S	C	348.0
O=CC([O-])C(O)S	O	349.2

### O=CC(O)C(O)c1ccc(C(F)(F)F)cc1

ion formed	atom	deprotonation enthalpy (kcal/mol)
O=CC(O)C([O-])c1ccc(C(F)(F)F)cc1	O	341.3
O=CC([O-])C(O)c1ccc(C(F)(F)F)cc1	O	342.1
O=C[C-](O)C(O)c1ccc(C(F)(F)F)cc1	C	346.7

### O=CC(O)C(O)c1ccc(Cl)cc1

ion formed	atom	deprotonation enthalpy (kcal/mol)
O=CC(O)C([O-])c1ccc(Cl)cc1	O	343.8
O=CC([O-])C(O)c1ccc(Cl)cc1	O	346.0
O=C[C-](O)C(O)c1ccc(Cl)cc1	C	347.3

### O=CC(O)C(O)c1ccccc1

ion formed	atom	deprotonation enthalpy (kcal/mol)
O=CC(O)C([O-])c1ccccc1	O	347.8
O=CC([O-])C(O)c1ccccc1	O	348.2
O=C[C-](O)C(O)c1ccccc1	C	352.1

### C#CC(O)C(O)CC(C)C

ion formed	atom	deprotonation enthalpy (kcal/mol)
C#CC(O)C([O-])CC(C)C	O	354.4
C#CC([O-])C(O)CC(C)C	O	354.7
[C-]#CC(O)C(O)CC(C)C	C	364.7

### C#CC(O)C(O)CC=C

ion formed	atom	deprotonation enthalpy (kcal/mol)
C#CC(O)C([O-])CC=C	O	353.3
C#CC([O-])C(O)CC=C	O	355.0
[C-]#CC(O)C(O)CC=C	C	363.9